A distorted molecule: calculated positions (Å) and forces (kJ/mol/Å, ±0.9); atoms in the order of the SMILES, hydrogens last

**C=C[C@@H](C)N/C=C\P(C)C**

Energy above the relaxed shape: 206.4 kJ/mol

atom  x (Å)   y (Å)   z (Å)   Fx (kJ/mol/Å)  Fy (kJ/mol/Å)  Fz (kJ/mol/Å)
C1    -0.184  -0.543  -2.634  62.5           -19.1          -59.9
C2    -1.326  0.137   -2.572  63.5           -209.7         -46.2
C3    -1.915  0.350   -1.275  -85.0          1004.2         -161.2
C4    -3.330  0.068   -1.098  -100.6         -221.2         57.6
N5    -1.147  0.467   -0.118  20.5           -283.6         123.0
C6    -0.030  1.243   0.090   17.5           26.1           -47.0
C7    1.075   0.890   0.779   -18.5          -4.4           -4.0
P8    1.309   -0.770  1.434   2.2            -11.7          2.7
C9    1.438   -0.424  3.235   0.2            4.0            -2.1
C10   3.091   -1.008  1.060   1.2            4.0            0.5
H11   0.188   -0.917  -3.576  23.6           25.0           -4.5
H12   0.409   -0.739  -1.750  -10.4          -14.9          -0.4
H13   -1.889  0.322   -3.482  -13.8          10.3           30.3
H14   -2.063  1.758   -1.420  25.6           -251.8         -5.5
H15   -3.817  0.523   -0.239  37.4           10.5           -3.1
H16   -3.955  0.211   -1.978  33.9           3.8            -7.6
H17   -3.241  -1.005  -0.921  -114.5         -59.2          20.8
H18   -1.028  -0.503  0.146   67.5           -10.4          110.5
H19   -0.115  2.242   -0.326  -8.2           -1.2           -5.7
H20   1.835   1.649   0.929   -4.1           2.0            1.7
H21   0.464   -0.121  3.614   -0.1           -0.4           0.6
H22   1.744   -1.330  3.759   -0.1           -1.1           -0.3
H23   2.161   0.367   3.440   0.3            0.2            0.6
H24   3.446   -1.922  1.536   -1.0           0.7            -0.6
H25   3.227   -1.105  -0.016  0.4            -0.8           0.4
H26   3.689   -0.167  1.418   0.1            -1.3           -0.7